Enthalpies of homolysis (calculated, gas phase, 298.15 K, machine-learned potential, ±0.5 kcal/mol)

N#Cc1cc(F)[nH]n1:

| bond | radicals formed | enthalpy of homolysis (kcal/mol) |
| --- | --- | --- |
| C-C | [C]#N + Fc1c[c]n[nH]1 | 135.3 |
| C-F | N#Cc1c[c][nH]n1 + [F] | 127.8 |
| C-H | N#Cc1[c]c(F)[nH]n1 + [H] | 123.5 |
| N-H | N#CC1=N[N]C(F)=C1 + [H] | 103.0 |

N#Cc1cc(S)n[nH]1:

| bond | radicals formed | enthalpy of homolysis (kcal/mol) |
| --- | --- | --- |
| C-C | [C]#N + Sc1c[c][nH]n1 | 137.4 |
| C-S | N#Cc1c[c]n[nH]1 + [SH] | 92.4 |
| C-H | N#Cc1[c]c(S)n[nH]1 + [H] | 122.4 |
| S-H | N#Cc1cc([S])n[nH]1 + [H] | 82.1 |
| N-H | N#CC1=CC(S)=N[N]1 + [H] | 98.1 |

NC(=O)c1cc(-c2ccccc2)n[nH]1:

| bond | radicals formed | enthalpy of homolysis (kcal/mol) |
| --- | --- | --- |
| C-N | [NH2] + O=[C]c1cc(-c2ccccc2)n[nH]1 | 101.1 |
| C-C | N[C]=O + [c]1cc(-c2ccccc2)n[nH]1 | 109.7 |
| C-C | NC(=O)c1c[c]n[nH]1 + [c]1ccccc1 | 124.5 |
| N-H | [NH]C(=O)c1cc(-c2ccccc2)n[nH]1 + [H] | 112.3 |
| C-H | NC(=O)c1[c]c(-c2ccccc2)n[nH]1 + [H] | 119.4 |
| C-H | NC(=O)c1cc(-c2[c]cccc2)n[nH]1 + [H] | 112.1 |
| C-H | NC(=O)c1cc(-c2c[c]ccc2)n[nH]1 + [H] | 112.6 |
| C-H | NC(=O)c1cc(-c2cc[c]cc2)n[nH]1 + [H] | 113.0 |
| N-H | NC(=O)C1=CC(c2ccccc2)=N[N]1 + [H] | 99.6 |

NC(=O)c1cc(Br)[nH]n1:

| bond | radicals formed | enthalpy of homolysis (kcal/mol) |
| --- | --- | --- |
| C-N | [NH2] + O=[C]c1cc(Br)[nH]n1 | 102.5 |
| C-C | N[C]=O + Brc1c[c]n[nH]1 | 108.0 |
| C-Br | NC(=O)c1c[c][nH]n1 + [Br] | 85.9 |
| N-H | [NH]C(=O)c1cc(Br)[nH]n1 + [H] | 115.5 |
| C-H | NC(=O)c1[c]c(Br)[nH]n1 + [H] | 123.4 |
| N-H | NC(=O)C1=N[N]C(Br)=C1 + [H] | 104.5 |

NC(=O)c1cc(Br)n[nH]1:

| bond | radicals formed | enthalpy of homolysis (kcal/mol) |
| --- | --- | --- |
| C-N | [NH2] + O=[C]c1cc(Br)n[nH]1 | 101.7 |
| C-C | N[C]=O + Brc1c[c][nH]n1 | 109.3 |
| C-Br | NC(=O)c1c[c]n[nH]1 + [Br] | 84.8 |
| N-H | [NH]C(=O)c1cc(Br)n[nH]1 + [H] | 112.8 |
| C-H | NC(=O)c1[c]c(Br)n[nH]1 + [H] | 121.3 |
| N-H | NC(=O)C1=CC(Br)=N[N]1 + [H] | 104.5 |

NC(=O)c1cc(C(=O)O)[nH]n1:

| bond | radicals formed | enthalpy of homolysis (kcal/mol) |
| --- | --- | --- |
| C-N | [NH2] + O=[C]c1cc(C(=O)O)[nH]n1 | 102.8 |
| C-C | N[C]=O + O=C(O)c1c[c]n[nH]1 | 108.7 |
| C-C | NC(=O)c1c[c][nH]n1 + O=[C]O | 113.9 |
| C-O | NC(=O)c1cc([C]=O)[nH]n1 + [OH] | 111.0 |
| N-H | [NH]C(=O)c1cc(C(=O)O)[nH]n1 + [H] | 115.6 |
| C-H | NC(=O)c1[c]c(C(=O)O)[nH]n1 + [H] | 123.3 |
| O-H | NC(=O)c1cc(C([O])=O)[nH]n1 + [H] | 112.7 |
| N-H | NC(=O)C1=N[N]C(C(=O)O)=C1 + [H] | 113.3 |

NC(=O)c1cc(C(F)(F)F)n[nH]1:

| bond | radicals formed | enthalpy of homolysis (kcal/mol) |
| --- | --- | --- |
| C-N | [NH2] + O=[C]c1cc(C(F)(F)F)n[nH]1 | 102.1 |
| C-C | N[C]=O + FC(F)(F)c1c[c][nH]n1 | 109.9 |
| C-C | NC(=O)c1c[c]n[nH]1 + F[C](F)F | 113.7 |
| C-F | NC(=O)c1cc([C](F)F)n[nH]1 + [F] | 121.3 |
| N-H | [NH]C(=O)c1cc(C(F)(F)F)n[nH]1 + [H] | 113.0 |
| C-H | NC(=O)c1[c]c(C(F)(F)F)n[nH]1 + [H] | 121.4 |
| N-H | NC(=O)C1=CC(C(F)(F)F)=N[N]1 + [H] | 111.8 |

NC(=O)c1cc(C(N)=O)[nH]n1:

| bond | radicals formed | enthalpy of homolysis (kcal/mol) |
| --- | --- | --- |
| C-N | [NH2] + NC(=O)c1cc([C]=O)n[nH]1 | 103.0 |
| C-C | N[C]=O + NC(=O)c1c[c]n[nH]1 | 109.3 |
| C-C | NC(=O)c1c[c][nH]n1 + N[C]=O | 110.4 |
| C-N | NC(=O)c1cc([C]=O)[nH]n1 + [NH2] | 102.3 |
| N-H | [NH]C(=O)c1cc(C(N)=O)[nH]n1 + [H] | 115.8 |
| C-H | NC(=O)c1[c]c(C(N)=O)[nH]n1 + [H] | 121.8 |
| N-H | [NH]C(=O)c1cc(C(N)=O)n[nH]1 + [H] | 113.4 |
| N-H | NC(=O)C1=CC(C(N)=O)=N[N]1 + [H] | 110.2 |